Conformers of C#C[C@]1(Oc2cn[nH]c2)CCSC1, computed (gas phase, atoms numbered as in the SMILES, hydrogens last, ±0.4 kJ/mol)

{"conformer": "1", "shape": "C2-C3-O4-C5 70°; C3-O4-C5-C6 -82°", "relative_energy_kj_per_mol": 0.00}
{"conformer": "2", "shape": "C2-C3-O4-C5 -72°; C3-O4-C5-C6 -125°", "relative_energy_kj_per_mol": 4.44}
{"conformer": "3", "shape": "C2-C3-O4-C5 66°; C3-O4-C5-C6 160°", "relative_energy_kj_per_mol": 4.78}
{"conformer": "4", "shape": "C2-C3-O4-C5 -74°; C3-O4-C5-C6 47°", "relative_energy_kj_per_mol": 5.06}
{"conformer": "5", "shape": "C2-C3-O4-C5 65°; C3-O4-C5-C6 165°", "relative_energy_kj_per_mol": 8.69}